## Electron affinities of radicals (computed, gas phase, 298.15 K, ±0.02 eV)

{"radical": "CN(C)C=CC([O])=O", "anion": "CN(C)C=CC(=O)[O-]", "electron_affinity_ev": 3.098}
{"radical": "CN(C)C=CC([NH])=O", "anion": "CN(C)C=CC([NH-])=O", "electron_affinity_ev": 2.578}